Tautomeric equilibria (computed, isolated molecules, 298.15 K, from a machine-learned potential, ±0.3 kcal/mol)

{"tautomer_a": "N#CC=C(O)OCCl", "tautomer_b": "N#CCC(=O)OCCl", "delta_h_a_to_b_kcal_per_mol": -15.9, "delta_g_a_to_b_kcal_per_mol": -16.2, "b_at_equilibrium": ">99"}
{"tautomer_a": "NCOC(O)=CO", "tautomer_b": "NCOC(=O)CO", "delta_h_a_to_b_kcal_per_mol": -27.0, "delta_g_a_to_b_kcal_per_mol": -27.2, "b_at_equilibrium": ">99"}
{"tautomer_a": "NCOC(O)C=O", "tautomer_b": "NCOC(=O)CO", "delta_h_a_to_b_kcal_per_mol": -18.3, "delta_g_a_to_b_kcal_per_mol": -18.4, "b_at_equilibrium": ">99"}